Bond dissociation enthalpies (calculated, gas phase, 298.15 K, from a machine-learned potential, ±3 kJ/mol)

**C=Cc1cccc(NC(=O)CNC(C)=O)c1**

| bond | radicals formed | bond dissociation enthalpy (kJ/mol) |
| --- | --- | --- |
| C-C | vinyl radical, [CH]=C + CC(=O)NCC(=O)Nc1c[c]ccc1 | 484.3 |
| C-N | C=Cc1c[c]ccc1 + CC(=O)NCC([NH])=O | 472.4 |
| C-N | C=Cc1cccc([NH])c1 + CC(=O)NC[C]=O | 366.7 |
| C-C | C=Cc1cccc(N[C]=O)c1 + [CH2]NC(C)=O | 350.1 |
| C-N | [CH2]C(=O)Nc1cccc(C=C)c1 + CC([NH])=O | 395.8 |
| C-N | C=Cc1cccc(NC(=O)C[NH])c1 + acetyl radical, C[C]=O | 402.1 |
| C-C | C=Cc1cccc(NC(=O)CN[C]=O)c1 + methyl radical, [CH3] | 382.0 |
| C-H | [CH]=Cc1cccc(NC(=O)CNC(C)=O)c1 + hydrogen atom, [H] | 468.1 |
| C-H | C=[C]c1cccc(NC(=O)CNC(C)=O)c1 + hydrogen atom, [H] | 433.0 |
| C-H | C=Cc1[c]ccc(NC(=O)CNC(C)=O)c1 + hydrogen atom, [H] | 472.0 |
| C-H | C=Cc1c[c]cc(NC(=O)CNC(C)=O)c1 + hydrogen atom, [H] | 470.4 |
| C-H | C=Cc1cc[c]c(NC(=O)CNC(C)=O)c1 + hydrogen atom, [H] | 475.8 |
| N-H | C=Cc1cccc([N]C(=O)CNC(C)=O)c1 + hydrogen atom, [H] | 410.5 |
| C-H | C=Cc1cccc(NC(=O)[CH]NC(C)=O)c1 + hydrogen atom, [H] | 357.9 |
| N-H | C=Cc1cccc(NC(=O)C[N]C(C)=O)c1 + hydrogen atom, [H] | 454.9 |
| C-H | [CH2]C(=O)NCC(=O)Nc1cccc(C=C)c1 + hydrogen atom, [H] | 411.2 |
| C-H | C=Cc1[c]c(NC(=O)CNC(C)=O)ccc1 + hydrogen atom, [H] | 473.9 |

**C=Cc1cccc(NC(=O)COC)c1**

| bond | radicals formed | bond dissociation enthalpy (kJ/mol) |
| --- | --- | --- |
| C-C | vinyl radical, [CH]=C + COCC(=O)Nc1c[c]ccc1 | 485.5 |
| C-N | C=Cc1c[c]ccc1 + COCC([NH])=O | 478.1 |
| C-N | C=Cc1cccc([NH])c1 + COC[C]=O | 362.4 |
| C-C | C=Cc1cccc(N[C]=O)c1 + [CH2]OC | 357.8 |
| C-O | [CH2]C(=O)Nc1cccc(C=C)c1 + methoxy radical, C[O] | 348.5 |
| C-O | C=Cc1cccc(NC(=O)C[O])c1 + methyl radical, [CH3] | 350.5 |
| C-H | [CH]=Cc1cccc(NC(=O)COC)c1 + hydrogen atom, [H] | 465.0 |
| C-H | C=[C]c1cccc(NC(=O)COC)c1 + hydrogen atom, [H] | 434.1 |
| C-H | C=Cc1[c]ccc(NC(=O)COC)c1 + hydrogen atom, [H] | 473.1 |
| C-H | C=Cc1c[c]cc(NC(=O)COC)c1 + hydrogen atom, [H] | 472.1 |
| C-H | C=Cc1cc[c]c(NC(=O)COC)c1 + hydrogen atom, [H] | 474.9 |
| N-H | C=Cc1cccc([N]C(=O)COC)c1 + hydrogen atom, [H] | 420.1 |
| C-H | C=Cc1cccc(NC(=O)[CH]OC)c1 + hydrogen atom, [H] | 372.0 |
| C-H | [CH2]OCC(=O)Nc1cccc(C=C)c1 + hydrogen atom, [H] | 408.1 |
| C-H | C=Cc1[c]c(NC(=O)COC)ccc1 + hydrogen atom, [H] | 471.5 |

**C=Cc1cccc(NC(=O)CS)c1**

| bond | radicals formed | bond dissociation enthalpy (kJ/mol) |
| --- | --- | --- |
| C-C | vinyl radical, [CH]=C + O=C(CS)Nc1c[c]ccc1 | 485.8 |
| C-N | C=Cc1c[c]ccc1 + [NH]C(=O)CS | 469.6 |
| C-N | C=Cc1cccc([NH])c1 + O=[C]CS | 356.9 |
| C-C | C=Cc1cccc(N[C]=O)c1 + [CH2]S | 342.2 |
| C-S | [CH2]C(=O)Nc1cccc(C=C)c1 + sulfanyl radical, [SH] | 299.8 |
| C-H | [CH]=Cc1cccc(NC(=O)CS)c1 + hydrogen atom, [H] | 465.0 |
| C-H | C=[C]c1cccc(NC(=O)CS)c1 + hydrogen atom, [H] | 434.8 |
| C-H | C=Cc1[c]ccc(NC(=O)CS)c1 + hydrogen atom, [H] | 473.3 |
| C-H | C=Cc1c[c]cc(NC(=O)CS)c1 + hydrogen atom, [H] | 472.4 |
| C-H | C=Cc1cc[c]c(NC(=O)CS)c1 + hydrogen atom, [H] | 475.1 |
| N-H | C=Cc1cccc([N]C(=O)CS)c1 + hydrogen atom, [H] | 409.8 |
| C-H | C=Cc1cccc(NC(=O)[CH]S)c1 + hydrogen atom, [H] | 379.9 |
| S-H | C=Cc1cccc(NC(=O)C[S])c1 + hydrogen atom, [H] | 363.8 |
| C-H | C=Cc1[c]c(NC(=O)CS)ccc1 + hydrogen atom, [H] | 471.2 |

**C=Cc1cccc(NC(=O)CSC)c1**

| bond | radicals formed | bond dissociation enthalpy (kJ/mol) |
| --- | --- | --- |
| C-C | vinyl radical, [CH]=C + CSCC(=O)Nc1c[c]ccc1 | 485.8 |
| C-N | C=Cc1c[c]ccc1 + CSCC([NH])=O | 470.0 |
| C-N | C=Cc1cccc([NH])c1 + CSC[C]=O | 359.7 |
| C-C | C=Cc1cccc(N[C]=O)c1 + [CH2]SC | 341.6 |
| C-S | [CH2]C(=O)Nc1cccc(C=C)c1 + C[S] | 298.2 |
| C-S | C=Cc1cccc(NC(=O)C[S])c1 + methyl radical, [CH3] | 313.0 |
| C-H | [CH]=Cc1cccc(NC(=O)CSC)c1 + hydrogen atom, [H] | 468.1 |
| C-H | C=[C]c1cccc(NC(=O)CSC)c1 + hydrogen atom, [H] | 434.9 |
| C-H | C=Cc1[c]ccc(NC(=O)CSC)c1 + hydrogen atom, [H] | 473.4 |
| C-H | C=Cc1c[c]cc(NC(=O)CSC)c1 + hydrogen atom, [H] | 472.3 |
| C-H | C=Cc1cc[c]c(NC(=O)CSC)c1 + hydrogen atom, [H] | 475.2 |
| N-H | C=Cc1cccc([N]C(=O)CSC)c1 + hydrogen atom, [H] | 410.0 |
| C-H | C=Cc1cccc(NC(=O)[CH]SC)c1 + hydrogen atom, [H] | 374.2 |
| C-H | [CH2]SCC(=O)Nc1cccc(C=C)c1 + hydrogen atom, [H] | 397.8 |
| C-H | C=Cc1[c]c(NC(=O)CSC)ccc1 + hydrogen atom, [H] | 471.4 |

**CC(=O)CC(=O)Nc1cccc(Br)c1**

| bond | radicals formed | bond dissociation enthalpy (kJ/mol) |
| --- | --- | --- |
| C-C | methyl radical, [CH3] + O=[C]CC(=O)Nc1cccc(Br)c1 | 363.7 |
| C-C | acetyl radical, C[C]=O + [CH2]C(=O)Nc1cccc(Br)c1 | 339.6 |
| C-C | [CH2]C(C)=O + O=[C]Nc1cccc(Br)c1 | 349.6 |
| C-N | CC(=O)C[C]=O + [NH]c1cccc(Br)c1 | 363.8 |
| C-N | CC(=O)CC([NH])=O + Brc1c[c]ccc1 | 471.8 |
| C-Br | CC(=O)CC(=O)Nc1c[c]ccc1 + bromine atom, [Br] | 342.9 |
| C-H | [CH2]C(=O)CC(=O)Nc1cccc(Br)c1 + hydrogen atom, [H] | 402.5 |
| C-H | CC(=O)[CH]C(=O)Nc1cccc(Br)c1 + hydrogen atom, [H] | 378.7 |
| N-H | CC(=O)CC(=O)[N]c1cccc(Br)c1 + hydrogen atom, [H] | 417.7 |
| C-H | CC(=O)CC(=O)Nc1[c]ccc(Br)c1 + hydrogen atom, [H] | 476.4 |
| C-H | CC(=O)CC(=O)Nc1c[c]cc(Br)c1 + hydrogen atom, [H] | 471.2 |
| C-H | CC(=O)CC(=O)Nc1cc[c]c(Br)c1 + hydrogen atom, [H] | 479.9 |
| C-H | CC(=O)CC(=O)Nc1[c]c(Br)ccc1 + hydrogen atom, [H] | 480.3 |

**CC(=O)CC(=O)Nc1cccc(C(=O)O)c1**

| bond | radicals formed | bond dissociation enthalpy (kJ/mol) |
| --- | --- | --- |
| C-C | methyl radical, [CH3] + O=[C]CC(=O)Nc1cccc(C(=O)O)c1 | 363.3 |
| C-C | acetyl radical, C[C]=O + [CH2]C(=O)Nc1cccc(C(=O)O)c1 | 338.3 |
| C-C | [CH2]C(C)=O + O=[C]Nc1cccc(C(=O)O)c1 | 348.8 |
| C-N | CC(=O)C[C]=O + [NH]c1cccc(C(=O)O)c1 | 365.5 |
| C-N | CC(=O)CC([NH])=O + O=C(O)c1c[c]ccc1 | 473.6 |
| C-C | CC(=O)CC(=O)Nc1c[c]ccc1 + O=[C]O | 447.1 |
| C-O | CC(=O)CC(=O)Nc1cccc([C]=O)c1 + hydroxyl radical, [OH] | 458.3 |
| C-H | [CH2]C(=O)CC(=O)Nc1cccc(C(=O)O)c1 + hydrogen atom, [H] | 402.4 |
| C-H | CC(=O)[CH]C(=O)Nc1cccc(C(=O)O)c1 + hydrogen atom, [H] | 378.8 |
| N-H | CC(=O)CC(=O)[N]c1cccc(C(=O)O)c1 + hydrogen atom, [H] | 419.8 |
| C-H | CC(=O)CC(=O)Nc1[c]ccc(C(=O)O)c1 + hydrogen atom, [H] | 474.2 |
| C-H | CC(=O)CC(=O)Nc1c[c]cc(C(=O)O)c1 + hydrogen atom, [H] | 472.4 |
| C-H | CC(=O)CC(=O)Nc1cc[c]c(C(=O)O)c1 + hydrogen atom, [H] | 479.1 |
| O-H | CC(=O)CC(=O)Nc1cccc(C([O])=O)c1 + hydrogen atom, [H] | 457.6 |
| C-H | CC(=O)CC(=O)Nc1[c]c(C(=O)O)ccc1 + hydrogen atom, [H] | 480.0 |

**CC(=O)CC(=O)Nc1cccc(C(C)=O)c1**

| bond | radicals formed | bond dissociation enthalpy (kJ/mol) |
| --- | --- | --- |
| C-C | methyl radical, [CH3] + CC(=O)c1cccc(NC(=O)C[C]=O)c1 | 363.6 |
| C-C | acetyl radical, C[C]=O + [CH2]C(=O)Nc1cccc(C(C)=O)c1 | 338.7 |
| C-C | [CH2]C(C)=O + CC(=O)c1cccc(N[C]=O)c1 | 349.1 |
| C-N | CC(=O)C[C]=O + CC(=O)c1cccc([NH])c1 | 364.8 |
| C-N | CC(=O)CC([NH])=O + CC(=O)c1c[c]ccc1 | 474.2 |
| C-C | CC(=O)CC(=O)Nc1c[c]ccc1 + acetyl radical, C[C]=O | 411.0 |
| C-C | CC(=O)CC(=O)Nc1cccc([C]=O)c1 + methyl radical, [CH3] | 357.1 |
| C-H | [CH2]C(=O)CC(=O)Nc1cccc(C(C)=O)c1 + hydrogen atom, [H] | 402.4 |
| C-H | CC(=O)[CH]C(=O)Nc1cccc(C(C)=O)c1 + hydrogen atom, [H] | 379.5 |
| N-H | CC(=O)CC(=O)[N]c1cccc(C(C)=O)c1 + hydrogen atom, [H] | 418.2 |
| C-H | CC(=O)CC(=O)Nc1[c]ccc(C(C)=O)c1 + hydrogen atom, [H] | 475.2 |
| C-H | CC(=O)CC(=O)Nc1c[c]cc(C(C)=O)c1 + hydrogen atom, [H] | 471.8 |
| C-H | CC(=O)CC(=O)Nc1cc[c]c(C(C)=O)c1 + hydrogen atom, [H] | 471.9 |
| C-H | [CH2]C(=O)c1cccc(NC(=O)CC(C)=O)c1 + hydrogen atom, [H] | 403.6 |
| C-H | CC(=O)CC(=O)Nc1[c]c(C(C)=O)ccc1 + hydrogen atom, [H] | 468.9 |

**CC(=O)CC(=O)Nc1cccc(C(C)C)c1**

| bond | radicals formed | bond dissociation enthalpy (kJ/mol) |
| --- | --- | --- |
| C-C | methyl radical, [CH3] + CC(C)c1cccc(NC(=O)C[C]=O)c1 | 361.9 |
| C-C | acetyl radical, C[C]=O + [CH2]C(=O)Nc1cccc(C(C)C)c1 | 340.0 |
| C-C | [CH2]C(C)=O + CC(C)c1cccc(N[C]=O)c1 | 347.0 |
| C-N | CC(=O)C[C]=O + CC(C)c1cccc([NH])c1 | 362.0 |
| C-N | CC(=O)CC([NH])=O + CC(C)c1c[c]ccc1 | 472.3 |
| C-C | CC(=O)CC(=O)Nc1c[c]ccc1 + isopropyl radical, C[CH]C | 422.5 |
| C-C | C[CH]c1cccc(NC(=O)CC(C)=O)c1 + methyl radical, [CH3] | 320.8 |
| C-H | [CH2]C(=O)CC(=O)Nc1cccc(C(C)C)c1 + hydrogen atom, [H] | 402.2 |
| C-H | CC(=O)[CH]C(=O)Nc1cccc(C(C)C)c1 + hydrogen atom, [H] | 377.6 |
| N-H | CC(=O)CC(=O)[N]c1cccc(C(C)C)c1 + hydrogen atom, [H] | 411.7 |
| C-H | CC(=O)CC(=O)Nc1[c]ccc(C(C)C)c1 + hydrogen atom, [H] | 475.7 |
| C-H | CC(=O)CC(=O)Nc1c[c]cc(C(C)C)c1 + hydrogen atom, [H] | 471.1 |
| C-H | CC(=O)CC(=O)Nc1cc[c]c(C(C)C)c1 + hydrogen atom, [H] | 472.5 |
| C-H | C[C](C)c1cccc(NC(=O)CC(C)=O)c1 + hydrogen atom, [H] | 364.2 |
| C-H | [CH2]C(C)c1cccc(NC(=O)CC(C)=O)c1 + hydrogen atom, [H] | 426.0 |
| C-H | CC(=O)CC(=O)Nc1[c]c(C(C)C)ccc1 + hydrogen atom, [H] | 470.2 |